## Calculated reaction energies (isolated molecules, 298.15 K, machine-learned potential, ±3 kJ/mol)

reaction	heat of reaction (kJ/mol)
COP(=O)(Cc1cccs1)OC + methane, C ⇌ COP(C)(=O)OC + 2-methylthiophene, Cc1cccs1	8.8
COP(=O)(Cc1cccs1)OC + chlorine, ClCl ⇌ COP(=O)(Cc1ccc(Cl)s1)OC + hydrogen chloride, Cl	-105.5
COP(=O)(Cc1cccs1)OC + nitric acid, O[N+](=O)[O-] ⇌ COP(=O)(Cc1sccc1[N+](=O)[O-])OC + water, O	-116.2
COP(=O)(Cc1cccs1)OC + water, O ⇌ methanol, CO + COP(=O)(O)Cc1cccs1	13.9
COP(=O)(Cc1cccs1)OC + chlorine, ClCl ⇌ COP(=O)(Cc1cc(Cl)cs1)OC + hydrogen chloride, Cl	-115.6
COP(=O)(Cc1cccs1)OC + nitric acid, O[N+](=O)[O-] ⇌ COP(=O)(Cc1cc([N+](=O)[O-])cs1)OC + water, O	-119.1
COP(=O)(Cc1cccs1)OC + chlorine, ClCl ⇌ COP(=O)(Cc1cccs1)OCCl + hydrogen chloride, Cl	-119.2
COP(=O)(Cc1cccs1)OC + chlorine, ClCl ⇌ COP(=O)(OC)C(Cl)c1cccs1 + hydrogen chloride, Cl	-99.3